Vibrations (calculated, gas phase, harmonic)

C=C[C@H]([SiH3])O/C=C/CC#N, C7H11NOSi:

Vibrational wavenumbers, cm⁻¹: 38, 67, 93, 97, 140, 160, 190, 195, 231, 280, 335, 338, 361, 528, 539, 585, 640, 658, 708, 779, 846, 880, 923, 937, 942, 956, 958, 962, 975, 993, 1015, 1064, 1108, 1201, 1227, 1242, 1304, 1316, 1341, 1356, 1387, 1447, 1483, 1685, 1717, 2254, 2269, 2282, 2302, 3000, 3047, 3081, 3149, 3161, 3200, 3206, 3252
Zero-point energy: 421 kJ/mol
Entropy at 298.15 K (vibrations below 60 cm^-1 counted as 60): 455.9 J/(mol K)
Rotational constants (GHz): 2.325, 0.503, 0.457

C=C[C@H]([SiH3])O/C=C\CC#N, C7H11NOSi:

Vibrational wavenumbers, cm⁻¹: 14, 24, 73, 101, 111, 151, 178, 216, 238, 282, 350, 358, 418, 528, 572, 576, 588, 653, 717, 744, 835, 919, 926, 934, 936, 943, 954, 962, 965, 999, 1018, 1050, 1119, 1160, 1205, 1244, 1282, 1316, 1325, 1345, 1431, 1451, 1475, 1684, 1724, 2259, 2268, 2280, 2297, 2989, 3061, 3120, 3152, 3163, 3173, 3218, 3253
Zero-point energy: 421 kJ/mol
Entropy at 298.15 K (vibrations below 60 cm^-1 counted as 60): 459.2 J/(mol K)
Rotational constants (GHz): 1.912, 0.528, 0.493